Computed tautomers (isolated molecules, 298.15 K, machine-learned potential, ±1.9 kJ/mol)

| tautomer A | tautomer B | ΔH (A to B) (kJ/mol) | ΔG (A to B) (kJ/mol) |
| --- | --- | --- | --- |
| C=CC=CCOC(C=C)C=O | C=CC=CCOC(C=C)=CO | 7.8 | 10.8 |
| C=CCC(C=C)OCC=CN | C=CCC(C=C)OCCC=N | 0.1 | -3.7 |
| C=CCC=CCOC(C=C)CC(=O)O | C=CCC=CCOC(C=C)C=C(O)O | 91.2 | 93.3 |
| C=CCOC(C=C)C(=O)OC | C=CCOC(C=C)=C(O)OC | 79.7 | 79.8 |
| C=CCOC(C=C)C(N)=O | C=CCOC(C=C)C(=N)O | 52.8 | 54.0 |
| C=CCOC(C=C)C(N)=O | C=CCOC(C=C)=C(N)O | 77.4 | 76.6 |
| C=CCOC(C=C)C=O | C=CCOC(C=C)=CO | -0.6 | 2.2 |
| C=CCOCC=CC(C)=O | C=CCOCC=CC(=C)O | 43.9 | 48.5 |
| C=CCOCC=CC(N)=O | C=CCOCC=CC(=N)O | 48.6 | 54.2 |